## Bonds broken and formed (computed, isolated molecules, 298.15 K, bond dissociation enthalpies in kcal/mol, from a machine-learned potential, ±0.4 kcal/mol)

O=C(O)CP + Br -> O=C(O)Br + CP; broken C-C in O=C(O)CP 88.8, Br-H in Br 87.2; formed C-Br in O=C(O)Br 68.8, C-H in CP 98.0; ΔH 176.0 - 166.8 = 9.2 kcal/mol